## Calculated geometry (isolated molecules, Å, at the energy minimum)

### O=[N+]([O-])[C@H]1CC[C@@H](c2ccccc2)C1, C11H13NO2

27
O=[N+]([O-])[C@H]1CC[C@@H](c2ccccc2)C1
H -1.68 -0.18 0.89
C 0.50 -2.03 1.58
H 1.18 -0.80 3.27
C -0.17 -1.59 0.28
H -2.74 1.17 -0.63
C -0.64 2.33 -3.02
H 1.46 1.88 -3.13
H -0.63 2.95 -3.91
C -0.65 0.72 -0.73
H -2.73 2.59 -2.65
C -1.82 1.32 -1.18
C 0.37 -0.85 2.55
C 0.25 0.37 1.64
C -1.82 2.13 -2.32
O 2.45 -3.26 1.97
H 0.56 -1.62 -0.53
H 0.13 -2.96 1.99
H -0.56 -0.98 3.11
C 0.53 0.93 -1.45
C 0.54 1.73 -2.58
H -0.17 1.24 2.14
H 1.23 0.64 1.24
H -0.98 -2.25 0.01
N 1.97 -2.30 1.38
O 2.61 -1.52 0.69
C -0.65 -0.14 0.51
H 1.46 0.47 -1.11

Rotational constants (GHz): 1.761, 0.372, 0.336

### O[C@H]1CC[C@H](C(F)(F)F)C1, C6H9F3O

19
O[C@H]1CC[C@H](C(F)(F)F)C1
C -1.05 0.12 -0.61
C -1.00 -1.12 1.59
H 2.26 0.31 -1.14
F -0.57 -1.12 2.85
F -0.59 -2.27 1.04
H -0.82 0.95 1.39
H 1.29 -1.16 -1.09
H 1.45 1.02 1.03
O 0.18 2.00 -1.30
H 0.97 2.31 -1.76
C 1.05 0.06 0.69
C -0.49 0.08 0.83
H -1.35 -0.88 -0.93
H -1.91 0.77 -0.71
C 1.31 -0.11 -0.81
H 1.51 -0.72 1.28
H -0.01 0.33 -2.51
C 0.11 0.58 -1.46
F -2.34 -1.15 1.63

Rotational constants (GHz): 2.635, 0.862, 0.804

### O[C@H]1CC[C@@H](C(F)(F)F)C1, C6H9F3O

19
O[C@H]1CC[C@@H](C(F)(F)F)C1
O 0.13 -1.74 1.39
F -0.27 2.72 1.19
C -0.02 0.93 -0.32
C -0.91 1.71 0.61
H -0.25 -2.35 -1.14
C 0.92 -1.24 0.32
H 0.35 1.65 -1.04
H 2.10 0.52 -0.07
F -1.40 0.93 1.60
H 1.25 0.58 1.47
C -0.78 -0.22 -1.02
C 1.17 0.26 0.43
F -1.97 2.22 -0.04
H -1.66 -0.49 -0.45
H -1.11 0.07 -2.02
H 0.95 -1.25 -1.83
C 0.22 -1.38 -1.02
H 1.85 -1.81 0.36
H -0.57 -1.11 1.58

Rotational constants (GHz): 2.329, 0.979, 0.909

### O[C@H]1CC[C@H](c2ccccc2)C1, C11H14O

26
O[C@H]1CC[C@H](c2ccccc2)C1
H 0.98 0.70 2.01
H -1.32 3.17 -0.15
H -0.74 0.86 1.64
H 2.26 2.71 1.60
C -1.55 -2.79 -0.01
H -0.01 3.17 1.81
C 0.41 2.56 1.01
O 1.77 2.92 0.80
C 0.07 -1.00 -0.23
H -2.55 -3.11 0.27
H -1.95 -0.74 0.47
H 0.23 3.52 -0.91
H 1.38 -3.99 -1.19
C 0.99 -1.93 -0.70
C 0.26 1.07 1.27
C -1.21 -1.45 0.11
C 0.65 -3.28 -0.83
C -0.32 2.78 -0.32
H -1.40 1.04 -1.07
H 0.01 1.42 -2.03
C -0.37 1.40 -1.01
H 1.98 -1.60 -0.98
C 0.45 0.45 -0.12
H -0.89 -4.75 -0.57
H 1.50 0.56 -0.39
C -0.62 -3.71 -0.48

Rotational constants (GHz): 2.522, 0.489, 0.464